## Calculated enthalpies of homolysis (isolated molecules, 298.15 K, ±0.02 eV)

### C#CC(O)CC(=O)CC#N

bond	radicals formed	enthalpy of homolysis (eV)
C-C	C#C[CH]O + [CH2]C(=O)CC#N	2.997
C-C	C#CC(O)C[C]=O + [CH2]C#N	3.269
C-O	C#C[CH]CC(=O)CC#N + [OH] (hydroxyl radical)	3.606
C-H	C#C[C](O)CC(=O)CC#N + [H] (hydrogen atom)	3.672
C-C	C#CC([CH2])O + N#CC[C]=O	3.830
C-H	C#CC(O)CC(=O)[CH]C#N + [H] (hydrogen atom)	3.871
C-H	C#CC(O)[CH]C(=O)CC#N + [H] (hydrogen atom)	4.091
O-H	C#CC([O])CC(=O)CC#N + [H] (hydrogen atom)	4.729
C-C	C#CC(O)CC([CH2])=O + [C]#N	4.849
C-C	[C]#C + N#CCC(=O)C[CH]O	5.124
C-H	[C]#CC(O)CC(=O)CC#N + [H] (hydrogen atom)	5.776

### C#CCC(=O)CC(O)CC#C

bond	radicals formed	enthalpy of homolysis (eV)
C-C	C#C[CH2] + C#CCC(O)C[C]=O	3.128
C-C	C#CCC(=O)C[CH]O + C#C[CH2]	3.321
C-C	C#CCC([CH2])=O + C#CC[CH]O	3.582
C-H	C#C[CH]C(=O)CC(O)CC#C + [H] (hydrogen atom)	3.595
C-C	C#CC[C]=O + C#CCC([CH2])O	3.778
C-H	C#C[CH]C(O)CC(=O)CC#C + [H] (hydrogen atom)	3.910
C-H	C#CCC(=O)[CH]C(O)CC#C + [H] (hydrogen atom)	4.056
C-H	C#CC[C](O)CC(=O)CC#C + [H] (hydrogen atom)	4.098
C-O	C#CC[CH]CC(=O)CC#C + [OH] (hydroxyl radical)	4.254
O-H	C#CCC(=O)CC([O])CC#C + [H] (hydrogen atom)	4.712
C-C	[C]#C + C#CCC(O)CC([CH2])=O	5.111
C-C	C#CCC(=O)CC([CH2])O + [C]#C	5.474
C-H	[C]#CCC(O)CC(=O)CC#C + [H] (hydrogen atom)	5.746
C-H	[C]#CCC(=O)CC(O)CC#C + [H] (hydrogen atom)	5.802

### C#CCC(O)CC(=O)CC1CO1

bond	radicals formed	enthalpy of homolysis (eV)
C-C	C#C[CH2] + O=C(C[CH]O)CC1CO1	3.310
C-C	C#CCC(O)C[C]=O + [CH2]C1CO1	3.577
C-C	C#CC[CH]O + [CH2]C(=O)CC1CO1	3.622
C-C	C#CCC([CH2])O + O=[C]CC1CO1	3.782
C-H	C#C[CH]C(O)CC(=O)CC1CO1 + [H] (hydrogen atom)	3.927
C-H	C#CCC(O)CC(=O)[CH]C1CO1 + [H] (hydrogen atom)	3.927
C-C	C#CCC(O)CC([CH2])=O + [CH]1CO1	3.927
C-H	C#CCC(O)[CH]C(=O)CC1CO1 + [H] (hydrogen atom)	4.094
C-H	C#CC[C](O)CC(=O)CC1CO1 + [H] (hydrogen atom)	4.102
C-O	C#CC[CH]CC(=O)CC1CO1 + [OH] (hydroxyl radical)	4.305
C-H	C#CCC(O)CC(=O)C[C]1CO1 + [H] (hydrogen atom)	4.433
C-H	C#CCC(O)CC(=O)CC1[CH]O1 + [H] (hydrogen atom)	4.513
O-H	C#CCC([O])CC(=O)CC1CO1 + [H] (hydrogen atom)	4.728
C-C	[C]#C + [CH2]C(O)CC(=O)CC1CO1	5.489
C-H	[C]#CCC(O)CC(=O)CC1CO1 + [H] (hydrogen atom)	5.785

### C#CCC(O)CC(=O)COC(C)=O

bond	radicals formed	enthalpy of homolysis (eV)
C-C	C#C[CH2] + CC(=O)OCC(=O)C[CH]O	3.337
C-O	C#CCC(O)CC([CH2])=O + CC([O])=O	3.567
C-C	C#CCC(O)C[C]=O + [CH2]OC(C)=O	3.616
C-C	C#CC[CH]O + [CH2]C(=O)COC(C)=O	3.654
C-C	C#CCC([CH2])O + CC(=O)OC[C]=O	3.801
C-H	C#C[CH]C(O)CC(=O)COC(C)=O + [H] (hydrogen atom)	3.952
C-H	C#CCC(O)CC(=O)[CH]OC(C)=O + [H] (hydrogen atom)	4.022
C-H	C#CCC(O)[CH]C(=O)COC(C)=O + [H] (hydrogen atom)	4.097
C-H	C#CC[C](O)CC(=O)COC(C)=O + [H] (hydrogen atom)	4.098
C-C	C#CCC(O)CC(=O)CO[C]=O + [CH3] (methyl radical)	4.193
C-H	C#CCC(O)CC(=O)COC([CH2])=O + [H] (hydrogen atom)	4.287
C-O	C#CC[CH]CC(=O)COC(C)=O + [OH] (hydroxyl radical)	4.315
C-O	C#CCC(O)CC(=O)C[O] + C[C]=O (acetyl radical)	4.343
O-H	C#CCC([O])CC(=O)COC(C)=O + [H] (hydrogen atom)	4.721
C-C	[C]#C + [CH2]C(O)CC(=O)COC(C)=O	5.503
C-H	[C]#CCC(O)CC(=O)COC(C)=O + [H] (hydrogen atom)	5.804

### C#CCC(O)CC(=O)Cc1cccs1

bond	radicals formed	enthalpy of homolysis (eV)
C-C	C#CCC(O)C[C]=O + [CH2]c1cccs1	3.000
C-C	C#C[CH2] + O=C(C[CH]O)Cc1cccs1	3.278
C-H	C#CCC(O)CC(=O)[CH]c1cccs1 + [H] (hydrogen atom)	3.400
C-C	C#CC[CH]O + [CH2]C(=O)Cc1cccs1	3.598
C-C	C#CCC([CH2])O + O=[C]Cc1cccs1	3.758
C-H	C#C[CH]C(O)CC(=O)Cc1cccs1 + [H] (hydrogen atom)	3.889
C-H	C#CCC(O)[CH]C(=O)Cc1cccs1 + [H] (hydrogen atom)	4.041
C-H	C#CC[C](O)CC(=O)Cc1cccs1 + [H] (hydrogen atom)	4.088
C-O	C#CC[CH]CC(=O)Cc1cccs1 + [OH] (hydroxyl radical)	4.216
C-C	C#CCC(O)CC([CH2])=O + [c]1cccs1	4.401
O-H	C#CCC([O])CC(=O)Cc1cccs1 + [H] (hydrogen atom)	4.658
C-H	C#CCC(O)CC(=O)Cc1c[c]cs1 + [H] (hydrogen atom)	4.972
C-H	C#CCC(O)CC(=O)Cc1[c]ccs1 + [H] (hydrogen atom)	4.984
C-H	C#CCC(O)CC(=O)Cc1cc[c]s1 + [H] (hydrogen atom)	5.060
C-C	[C]#C + [CH2]C(O)CC(=O)Cc1cccs1	5.463
C-H	[C]#CCC(O)CC(=O)Cc1cccs1 + [H] (hydrogen atom)	5.740

### C#CCC(O)CC(C)=O

bond	radicals formed	enthalpy of homolysis (eV)
C-C	C#C[CH2] + CC(=O)C[CH]O	3.310
C-C	C#CC[CH]O + [CH2]C(C)=O	3.650
C-C	C#CCC(O)C[C]=O + [CH3] (methyl radical)	3.736
C-C	C#CCC([CH2])O + C[C]=O (acetyl radical)	3.756
C-H	C#C[CH]C(O)CC(C)=O + [H] (hydrogen atom)	3.930
C-H	C#CCC(O)[CH]C(C)=O + [H] (hydrogen atom)	4.091
C-H	C#CC[C](O)CC(C)=O + [H] (hydrogen atom)	4.094
C-H	C#CCC(O)CC([CH2])=O + [H] (hydrogen atom)	4.215
C-O	C#CC[CH]CC(C)=O + [OH] (hydroxyl radical)	4.294
O-H	C#CCC([O])CC(C)=O + [H] (hydrogen atom)	4.725
C-C	[C]#C + [CH2]C(O)CC(C)=O	5.501
C-H	[C]#CCC(O)CC(C)=O + [H] (hydrogen atom)	5.778